Proton affinities (calculated, isolated molecules, 298.15 K, ±2 kJ/mol):

CC(C)c1cc(C(F)(F)F)on1

ion formed	atom	proton affinity (kJ/mol)
CC(C)c1cc(C(F)(F)F)o[nH+]1	N	843.2

CC(C)c1cc(C(N)=O)on1

ion formed	atom	proton affinity (kJ/mol)
CC(C)c1cc(C(N)=O)o[nH+]1	N	865.7
CC(C)c1cc(C(N)=[OH+])on1	O	854.2